Relaxed molecules: calculated positions (pm); atoms in no particular order

21
C9H8BrNO2
Br 270.6 -178.4 145.9
H -185.4 219.3 -132.0
H 62.3 -128.4 -86.2
C 10.3 222.4 -219.9
C -181.0 -98.9 92.5
C 44.0 -28.0 -121.6
H 235.3 -10.8 -216.9
H -0.6 322.2 -260.5
H -284.4 -12.0 -63.3
O -56.6 -227.1 247.3
N 126.6 161.6 -244.4
C -76.3 36.9 -94.9
C -63.9 -130.1 176.7
O 33.3 -35.1 170.7
H 126.4 -114.5 336.9
H 200.7 31.2 258.7
C 141.1 37.9 -195.7
H -271.7 -144.3 129.7
C -93.4 164.8 -147.8
C 148.9 -62.6 244.5
C -186.1 -25.9 -19.9

SMILES: O=C(/C=C\c1ccncc1)OCBr


13
C3H7NO2
H -29.8 -191.6 -175.2
H 81.5 -77.8 -127.5
H 79.8 165.6 152.0
H -204.7 -76.3 -62.5
O 174.2 21.0 38.5
C 69.3 113.9 56.2
C -66.5 47.5 52.1
H 77.1 188.0 -23.2
H -146.8 108.5 92.1
H 149.2 -56.3 90.4
C -100.1 -57.8 -42.3
O -67.2 -89.0 97.2
N -15.9 -95.5 -147.7

SMILES: N[C@H]1O[C@H]1CO